## Isomers, calculated (isolated molecules, 298.15 K)

### C8H7F3OS (±0.6 kcal/mol)

| isomer | enthalpy above the lowest of these (kcal/mol) |
| --- | --- |
| O=C(Cc1cccs1)CC(F)(F)F | 0.0 |
| CC(=O)Cc1ccc(C(F)(F)F)s1 | 0.7 |
| COc1ccc(C(F)(F)F)cc1S | 3.5 |
| FC(F)(F)c1cccc(OCS)c1 | 4.9 |
| FC(F)(F)COc1cccc(S)c1 | 5.1 |
| C[S@@](=O)c1ccc(C(F)(F)F)cc1 | 12.5 |
| FC(F)(F)CO/C=C\c1cccs1 | 20.4 |
| C=CCc1ccc(OC(F)(F)F)s1 | 21.5 |

### C8H17N3S (±0.2 kcal/mol)

| isomer | enthalpy above the lowest of these (kcal/mol) |
| --- | --- |
| C=C(SC)[C@@H]1C[C@@H](NN)CCN1 | 0.0 |
| C=C(SC)[C@@H]1C[C@H](NN)CCN1 | 1.0 |

### C8H13N2P (±0.5 kcal/mol)

| isomer | enthalpy above the lowest of these (kcal/mol) |
| --- | --- |
| CP(C)c1cccnc1CN | 0.0 |
| CP(C)c1ncccc1CN | 1.2 |
| NCC[P@@H]c1ccc(N)cc1 | 1.8 |
| CP(C)N(N)c1ccccc1 | 12.8 |
| CP(C)c1ccc(NN)cc1 | 16.8 |
| C=CCc1cc(P(C)C)[nH]n1 | 18.8 |
| CP(C)c1cc(C2CC2)[nH]n1 | 26.2 |
| C=C[C@@H](C#N)N/C=C/P(C)C | 32.3 |

### C6H10N2O3 (±0.2 kcal/mol)

| isomer | enthalpy above the lowest of these (kcal/mol) |
| --- | --- |
| COC(=O)[C@@H]1NC(=O)[C@@H]1CN | 0.0 |
| COC(=O)[C@@H]1NC(=O)[C@H]1CN | 0.9 |

### C16H24N2O3S2 (±0.3 kcal/mol)

| isomer | enthalpy above the lowest of these (kcal/mol) |
| --- | --- |
| C#CC(C)(C#C)[C@@H]1CC[C@H]2CCN[C@@](NO)(S(=O)(=O)CC)[C@H]2S1 | 0.0 |
| C#CC(C)(C#C)[C@@H]1CC[C@@H]2CCN[C@](NO)(S(=O)(=O)CC)[C@H]2S1 | 0.1 |
| C#CC(C)(C#C)[C@@H]1CC[C@@H]2CCN[C@@](NO)(S(=O)(=O)CC)[C@H]2S1 | 0.2 |
| C#CC(C)(C#C)[C@@H]1CC[C@@H]2CCN[C@@](NO)(S(=O)(=O)CC)[C@@H]2S1 | 0.5 |

### C7H14F2NP (±0.2 kcal/mol)

| isomer | enthalpy above the lowest of these (kcal/mol) |
| --- | --- |
| CN(/C=C/P(C)C)CC(F)F | 0.0 |
| CN(/C=C\P(C)C)CC(F)F | 3.6 |

### C12H19F3O2 (±0.3 kcal/mol)

| isomer | enthalpy above the lowest of these (kcal/mol) |
| --- | --- |
| CC(C)(C)[C@@H]1C[C@@H]2[C@H](C1)OC[C@H]2OC(F)(F)F | 0.0 |
| CC(C)(C)[C@@H]1C[C@@H]2[C@@H](OC(F)(F)F)CO[C@@H]2C1 | 1.2 |
| CC(C)(C)[C@@H]1C[C@H]2[C@@H](C1)OC[C@H]2OC(F)(F)F | 1.7 |
| CC(C)(C)[C@@H]1C[C@@H]2[C@@H](C1)OC[C@H]2OC(F)(F)F | 12.1 |

### C7H9ClO2 (±0.2 kcal/mol)

| isomer | enthalpy above the lowest of these (kcal/mol) |
| --- | --- |
| CC(=O)CCC(=O)/C=C/Cl | 0.0 |
| CC(=O)CCC(=O)/C=C\Cl | 2.3 |